## Bonds broken and formed, computed (gas phase, 298.15 K, bond dissociation enthalpies in kcal/mol, from a machine-learned potential, ±0.4 kcal/mol)

CCC1COO1 + Br → CC(Br)C1COO1 + [H][H]
Broken: C-H in CCC1COO1 97.9, Br-H in Br 87.2
Formed: C-Br in CC(Br)C1COO1 70.0, H-H in [H][H] 104.1
ΔH = 185.1 - 174.1 = 11.0 kcal/mol

CC(C)(C)C=[O+][O-] + S → CS + CC(C)C=[O+][O-]
Broken: C-C in CC(C)(C)C=[O+][O-] 51.3, S-H in S 90.9
Formed: C-S in CS 74.4, C-H in CC(C)C=[O+][O-] 62.8
ΔH = 142.2 - 137.2 = 5.0 kcal/mol

FC(F)C=CP + [H][H] → C=CP + FCF
Broken: C-C in FC(F)C=CP 102.9, H-H in [H][H] 104.1
Formed: C-H in C=CP 109.0, C-H in FCF 101.6
ΔH = 207.0 - 210.6 = -3.6 kcal/mol

NC1CC(=O)N(Br)C1 + [H][H] → Br + NC1CNC(=O)C1
Broken: Br-N in NC1CC(=O)N(Br)C1 54.2, H-H in [H][H] 104.1
Formed: Br-H in Br 87.2, N-H in NC1CNC(=O)C1 107.9
ΔH = 158.3 - 195.1 = -36.8 kcal/mol